Calculated electron affinities of radicals (gas phase, 298.15 K, ±2 kJ/mol)

radical: anion | electron affinity (kJ/mol)
- CON1CCOC([NH])C1: CON1CCOC([NH-])C1 | 139
- COC(=O)[C](O)S(C)(=O)=O: COC(=O)[C-](O)S(C)(=O)=O | 226
- [CH2]S(=O)(=O)C(O)C(=O)OC: [CH2-]S(=O)(=O)C(O)C(=O)OC | 258